Calculated isomers of C7H9N5O3S (isolated molecules, 298.15 K, ±0.7 kcal/mol):

isomer: relative enthalpy (kcal/mol)
O=CO/N=C/n1nc2c(n1)[C@@H](NCCO)S2: 107.4
C=C(/C=N/OC(=O)OCC)Sc1nnn[nH]1: 75.5
Nc1cc2[nH]ncc2c(S(=O)(=O)CNO)n1: 53.5
CC(C)(c1ncno1)S(=O)(=O)c1ncn[nH]1: 45.8
CS(=O)(=O)[C@@H](O)Cc1nc(N)nc(C#N)n1: 0.0